## Enthalpies of isomers of C11H10O2, calculated (isolated molecules, 298.15 K, ±1 kJ/mol)

| isomer | relative enthalpy (kJ/mol) |
| --- | --- |
| C=Cc1cccc(/C=C\C(=O)O)c1 | 20 |
| C=Cc1cccc(/C=C/C(=O)O)c1 | 0 |